Conformers (calculated, isolated molecules, atoms numbered as in the SMILES, hydrogens last, machine-learned potential, ±0.4 kJ/mol)

COc1ccc(N(C)[C@H]2CCCOC2)c([C@@H](O)c2ccccc2)c1:

conformer	shape	relative energy (kJ/mol)
1	C1-O2-C3-C4 179°; C5-C6-N7-C8 77°; C6-N7-C9-C10 -176°; C6-C15-C16-O17 -48°; C15-C16-O17-H43 52°; N7 on C9 equatorial	0.0
2	C1-O2-C3-C4 0°; C5-C6-N7-C8 78°; C6-N7-C9-C10 -176°; C6-C15-C16-O17 -49°; C15-C16-O17-H43 52°; N7 on C9 equatorial	0.0
3	C1-O2-C3-C4 -179°; C5-C6-N7-C8 -42°; C6-N7-C9-C10 159°; C6-C15-C16-O17 -44°; C15-C16-O17-H43 47°; N7 on C9 equatorial	1.2
4	C1-O2-C3-C4 -1°; C5-C6-N7-C8 -71°; C6-N7-C9-C10 53°; C6-C15-C16-O17 168°; C15-C16-O17-H43 170°; N7 on C9 equatorial	9.3
5	C1-O2-C3-C4 -179°; C5-C6-N7-C8 -43°; C6-N7-C9-C10 158°; C6-C15-C16-O17 172°; C15-C16-O17-H43 164°; N7 on C9 equatorial	16.9

COc1ccc(N(C)[C@H]2CN[C@H]3CCOC[C@@H]3C[C@H](C)C2)cn1:

conformer	shape	relative energy (kJ/mol)
1	C1-O2-C3-C4 179°; C5-C6-N7-C8 -6°; C6-N7-C9-C10 157°	0.0
2	C1-O2-C3-C4 180°; C5-C6-N7-C8 -147°; C6-N7-C9-C10 -75°	6.8
3	C1-O2-C3-C4 180°; C5-C6-N7-C8 -36°; C6-N7-C9-C10 -68°	7.3
4	C1-O2-C3-C4 180°; C5-C6-N7-C8 -66°; C6-N7-C9-C10 52°	8.4

COc1ccc(N(C)[C@H]2CN[C@H]3CCOC[C@@H]3C[C@@H](C)C2)cn1:

conformer	shape	relative energy (kJ/mol)
1	C1-O2-C3-C4 -180°; C5-C6-N7-C8 -9°; C6-N7-C9-C10 155°	0.0
2	C1-O2-C3-C4 -178°; C5-C6-N7-C8 10°; C6-N7-C9-C10 78°	1.1
3	C1-O2-C3-C4 -179°; C5-C6-N7-C8 30°; C6-N7-C9-C10 152°	1.7
4	C1-O2-C3-C4 -180°; C5-C6-N7-C8 28°; C6-N7-C9-C10 151°	3.0
5	C1-O2-C3-C4 178°; C5-C6-N7-C8 -39°; C6-N7-C9-C10 -58°	4.3

COc1ccc(N(C)c2csnc2S)cc1:

conformer	shape	relative energy (kJ/mol)
1	C1-O2-C3-C4 -1°; C5-C6-N7-C8 2°; C6-N7-C9-C10 41°; N12-C13-S14-H26 -167°	0.0
2	C1-O2-C3-C4 -179°; C5-C6-N7-C8 -67°; C6-N7-C9-C10 117°; N12-C13-S14-H26 172°	0.5
3	C1-O2-C3-C4 -2°; C5-C6-N7-C8 -178°; C6-N7-C9-C10 44°; N12-C13-S14-H26 -169°	1.3
4	C1-O2-C3-C4 0°; C5-C6-N7-C8 -2°; C6-N7-C9-C10 -39°; N12-C13-S14-H26 -3°	1.6
5	C1-O2-C3-C4 -180°; C5-C6-N7-C8 -115°; C6-N7-C9-C10 -118°; N12-C13-S14-H26 -176°	2.0

COc1ccc(N(O)B(O)O)cc1OC:

conformer	shape	relative energy (kJ/mol)
1	C1-O2-C3-C4 -1°; C5-C6-N7-O8 -11°; C6-N7-O8-H21 -77°; C6-N7-B9-O10 -170°; N7-B9-O10-H22 5°; hydrogen bond O10-H···O8 2.16 Å	0.0
2	C1-O2-C3-C4 0°; C5-C6-N7-O8 147°; C6-N7-O8-H21 -86°; C6-N7-B9-O10 -164°; N7-B9-O10-H22 6°; hydrogen bond O10-H···O8 2.21 Å	6.3
3	C1-O2-C3-C4 -1°; C5-C6-N7-O8 -30°; C6-N7-O8-H21 -84°; C6-N7-B9-O10 -166°; N7-B9-O10-H22 6°; hydrogen bond O10-H···O8 2.20 Å	8.8
4	C1-O2-C3-C4 109°; C5-C6-N7-O8 -151°; C6-N7-O8-H21 87°; C6-N7-B9-O10 -17°; N7-B9-O10-H22 6°; hydrogen bond O11-H···O8 2.21 Å	11.9
5	C1-O2-C3-C4 1°; C5-C6-N7-O8 31°; C6-N7-O8-H21 -168°; C6-N7-B9-O10 171°; N7-B9-O10-H22 -177°; hydrogen bond O8-H···O10 2.06 Å	14.0

COc1ccc(/N=N/[C@H]2CCCCNC2)c(O)c1Cl:

conformer	shape	relative energy (kJ/mol)
1	C1-O2-C3-C4 0°; C5-C6-N7-N8 -179°; N7-N8-C9-C10 144°; C6-C16-O17-H37 -1°; hydrogen bond O17-H···N8 1.72 Å	0.0
2	C1-O2-C3-C4 -123°; C5-C6-N7-N8 -178°; N7-N8-C9-C10 124°; C6-C16-O17-H37 1°; hydrogen bond O17-H···N8 1.70 Å	16.8
3	C1-O2-C3-C4 -1°; C5-C6-N7-N8 13°; N7-N8-C9-C10 132°; C6-C16-O17-H37 -180°	21.7
4	C1-O2-C3-C4 0°; C5-C6-N7-N8 9°; N7-N8-C9-C10 136°; C6-C16-O17-H37 -180°	25.4
5	C1-O2-C3-C4 0°; C5-C6-N7-N8 14°; N7-N8-C9-C10 103°; C6-C16-O17-H37 180°	28.7